# Enthalpies of isomers, computed (isolated molecules, 298.15 K)

## C3H7NS (±0.007 eV)

| isomer | relative enthalpy (eV) |
| --- | --- |
| CS/C=C\N | 0.000 |
| CS/C=C/N | 0.104 |

## C3H11N3O2S (±0.018 eV)

| isomer | relative enthalpy (eV) |
| --- | --- |
| NCCS(=O)(=O)NCN | 0.000 |
| NCCNS(=O)(=O)CN | 0.071 |

## C11H15Cl (±0.01 eV)

| isomer | relative enthalpy (eV) |
| --- | --- |
| ClC[C@@H]1C=C[C@H](C2CCC2)C=C1 | 0.000 |
| ClC[C@@H]1C=C[C@@H](C2CCC2)C=C1 | 0.002 |

## C9H13NO (±0.02 eV)

| isomer | relative enthalpy (eV) |
| --- | --- |
| CC(C)(C)c1ccncc1O | 0.000 |
| CC(C)[C@H](C=O)/C=C/CC#N | 0.997 |

## C10H8N2O (±0.01 eV)

| isomer | relative enthalpy (eV) |
| --- | --- |
| N#Cc1ccc(/C=N/CC=O)cc1 | 0.000 |
| N#Cc1ccc(/C=N\CC=O)cc1 | 0.253 |

## C8H14O (±0.008 eV)

| isomer | relative enthalpy (eV) |
| --- | --- |
| C[C@H]1C[C@@H](C2CC2)CO1 | 0.000 |
| C[C@H]1C[C@H](C2CC2)CO1 | 0.010 |